**Conformers (calculated, gas phase, atoms numbered as in the SMILES, hydrogens last, ±0.004 eV)**

CC(=O)[C@H](F)CC(C)(C)C:

conformer: shape | relative energy (eV)
1: C1-C2-C4-F5 8°; C2-C4-C6-C7 -169°; C4-C6-C7-C8 -66° | 0.000
2: C1-C2-C4-F5 7°; C2-C4-C6-C7 -161°; C4-C6-C7-C8 67° | 0.001
3: C1-C2-C4-F5 -12°; C2-C4-C6-C7 74°; C4-C6-C7-C8 -167° | 0.054
4: C1-C2-C4-F5 35°; C2-C4-C6-C7 -90°; C4-C6-C7-C8 -59° | 0.086

C#C[C@H]1[C@H]2SCO[C@@H]2C[C@H](/C=N\O)N1[C@H](Nc1nnno1)OC:

1: C9-C10-C11-N12 123°; C11-N12-O13-H34 -179°; C10-N14-C15-N16 47°; N14-C15-N16-C17 108°; C15-N16-C17-N18 16°; C2 on C3 axial; S5 on C4 equatorial; O7 on C8 equatorial; C11 on C10 equatorial; C15 on N14 equatorial; hydrogen bond N16-H···O13 1.99 Å | 0.000
2: C9-C10-C11-N12 121°; C11-N12-O13-H34 179°; C10-N14-C15-N16 44°; N14-C15-N16-C17 153°; C15-N16-C17-N18 -13°; C2 on C3 axial; S5 on C4 equatorial; O7 on C8 equatorial; C11 on C10 equatorial; C15 on N14 equatorial; hydrogen bond N16-H···O13 1.98 Å | 0.020
3: C9-C10-C11-N12 116°; C11-N12-O13-H34 177°; C10-N14-C15-N16 -81°; N14-C15-N16-C17 128°; C15-N16-C17-N18 -172°; C2 on C3 axial; S5 on C4 equatorial; O7 on C8 equatorial; C11 on C10 equatorial; C15 on N14 equatorial | 0.122
4: C9-C10-C11-N12 100°; C11-N12-O13-H34 180°; C10-N14-C15-N16 -177°; N14-C15-N16-C17 82°; C15-N16-C17-N18 6°; C2 on C3 axial; S5 on C4 equatorial; O7 on C8 equatorial; C11 on C10 equatorial; C15 on N14 equatorial | 0.154
5: C9-C10-C11-N12 104°; C11-N12-O13-H34 -179°; C10-N14-C15-N16 180°; N14-C15-N16-C17 67°; C15-N16-C17-N18 -158°; C2 on C3 axial; S5 on C4 equatorial; O7 on C8 equatorial; C11 on C10 equatorial; C15 on N14 equatorial | 0.168